# Computed isomers (isolated molecules, 298.15 K, from a machine-learned potential, ±1.3 kJ/mol)

## C5H6ClNO

isomer: ΔH relative to the lowest isomer listed (kJ/mol)
- NC(=O)/C=C/C=C/Cl: 0
- N#CC[C@@H](O)/C=C\Cl: 52
- Cl/N=C/C=C/[C@@H]1CO1: 253

## C6H8N6O5S

- O=C(O)[C@@H]1N[C@H]1S(=O)(=O)Nc1ncn(/C=N\O)n1: 0
- O=C(O)[C@@H]1N[C@H]1S(=O)(=O)Nc1ncn(/C=N/O)n1: 6
- O=C(O)[C@@H]1N[C@@H]1S(=O)(=O)Nc1ncn(/C=N\O)n1: 15
- O=C(O)[C@@H]1N[C@@H]1S(=O)(=O)Nc1ncn(/C=N/O)n1: 22

## C15H24N2O4

- C=C[C@@H]1CO[C@@H]2CCC[C@@H]2[C@H]1OC(=O)[C@H]1NC[C@@H](OC)N1: 0
- C=C[C@@H]1CO[C@@H]2CCC[C@H]2[C@@H]1OC(=O)[C@H]1NC[C@@H](OC)N1: 8
- C=C[C@@H]1CO[C@@H]2CCC[C@H]2[C@H]1OC(=O)[C@@H]1NC[C@@H](OC)N1: 19
- C=C[C@@H]1CO[C@@H]2CCC[C@H]2[C@H]1OC(=O)[C@H]1NC[C@@H](OC)N1: 22